Conformers, calculated (gas phase, atoms numbered as in the SMILES, hydrogens last, ±0.4 kJ/mol)

C[C@]1(/C(=C\c2ccccc2)OCS(N)(=O)=O)CCSC[C@@H]1N:

conformer: shape | relative energy (kJ/mol)
1: C1-C2-C3-C4 -4°; C3-C4-C5-C6 71°; C2-C3-O11-C12 -145°; C3-O11-C12-S13 137°; O11-C12-S13-N14 58°; C1 on C2 axial; C3 on C2 equatorial; N22 on C21 equatorial | 0.0
2: C1-C2-C3-C4 -15°; C3-C4-C5-C6 -93°; C2-C3-O11-C12 -142°; C3-O11-C12-S13 146°; O11-C12-S13-N14 -179°; C1 on C2 axial; C3 on C2 equatorial; N22 on C21 equatorial | 6.9
3: C1-C2-C3-C4 -179°; C3-C4-C5-C6 91°; C2-C3-O11-C12 174°; C3-O11-C12-S13 -90°; O11-C12-S13-N14 -59°; C1 on C2 axial; C3 on C2 equatorial; N22 on C21 equatorial | 10.1
4: C1-C2-C3-C4 -6°; C3-C4-C5-C6 -117°; C2-C3-O11-C12 -99°; C3-O11-C12-S13 -72°; O11-C12-S13-N14 81°; C1 on C2 axial; C3 on C2 equatorial; N22 on C21 equatorial | 19.2

CNc1nc(/C(=N/O[C@H](C)c2ccc(O)cc2)S(N)(=O)=O)c(O)[nH]1:

1: C1-N2-C3-N4 148°; N4-C5-C6-N7 176°; C6-N7-O8-C9 -161°; N7-O8-C9-C10 -172°; O8-C9-C11-C12 -141°; hydrogen bond N19-H···N4 1.99 Å; hydrogen bond O23-H···N7 1.92 Å | 0.0
2: C1-N2-C3-N4 8°; N4-C5-C6-N7 -13°; C6-N7-O8-C9 -157°; N7-O8-C9-C10 -158°; O8-C9-C11-C12 -83°; hydrogen bond N19-H···O8 2.16 Å; hydrogen bond O23-H···O21 1.70 Å | 1.0
3: C1-N2-C3-N4 6°; N4-C5-C6-N7 -10°; C6-N7-O8-C9 -163°; N7-O8-C9-C10 -171°; O8-C9-C11-C12 35°; hydrogen bond N19-H···O8 2.04 Å; hydrogen bond O23-H···O20 1.65 Å | 1.2
4: C1-N2-C3-N4 -136°; N4-C5-C6-N7 -12°; C6-N7-O8-C9 166°; N7-O8-C9-C10 -65°; O8-C9-C11-C12 -131°; hydrogen bond N19-H···O8 2.08 Å; hydrogen bond O23-H···O21 1.69 Å | 2.6
5: C1-N2-C3-N4 -152°; N4-C5-C6-N7 179°; C6-N7-O8-C9 155°; N7-O8-C9-C10 -65°; O8-C9-C11-C12 42°; hydrogen bond N19-H···N4 1.98 Å; hydrogen bond O23-H···N7 1.92 Å | 6.9

CNc1nc(/C(=N\O[C@H](C)c2ccc(O)cc2)S(N)(=O)=O)c(O)[nH]1:

1: C1-N2-C3-N4 -9°; N4-C5-C6-N7 -159°; C6-N7-O8-C9 178°; N7-O8-C9-C10 -71°; O8-C9-C11-C12 -85°; hydrogen bond N19-H···N4 2.05 Å; hydrogen bond O23-H···O8 1.76 Å | 0.0
2: C1-N2-C3-N4 6°; N4-C5-C6-N7 37°; C6-N7-O8-C9 -163°; N7-O8-C9-C10 -168°; O8-C9-C11-C12 30°; hydrogen bond O23-H···O21 1.75 Å | 7.4
3: C1-N2-C3-N4 -146°; N4-C5-C6-N7 -161°; C6-N7-O8-C9 -175°; N7-O8-C9-C10 -160°; O8-C9-C11-C12 88°; hydrogen bond N19-H···N4 2.23 Å; hydrogen bond O23-H···O8 1.74 Å | 14.3
4: C1-N2-C3-N4 128°; N4-C5-C6-N7 -164°; C6-N7-O8-C9 -178°; N7-O8-C9-C10 -175°; O8-C9-C11-C12 -131°; hydrogen bond O23-H···O8 1.72 Å | 19.4
5: C1-N2-C3-N4 -139°; N4-C5-C6-N7 -165°; C6-N7-O8-C9 -177°; N7-O8-C9-C10 -175°; O8-C9-C11-C12 -131°; hydrogen bond O23-H···O8 1.72 Å | 19.4

C1C[C@H]2CSCN[C@@H]2C1:

1: C2 on C3 equatorial; C9 on C8 equatorial | 0.0
2: C2 on C3 equatorial; C9 on C8 equatorial | 10.4
3: differs in other angles | 23.9

CS[C@H]1CCC[C@H](NC(C)=O)C1:

1: C1-S2-C3-C4 171°; C6-C7-N8-C9 164°; C7-N8-C9-C10 179°; S2 on C3 equatorial; N8 on C7 axial | 0.0
2: C1-S2-C3-C4 170°; C6-C7-N8-C9 80°; C7-N8-C9-C10 -176°; S2 on C3 axial; N8 on C7 equatorial | 1.9
3: C1-S2-C3-C4 171°; C6-C7-N8-C9 79°; C7-N8-C9-C10 -178°; S2 on C3 equatorial; N8 on C7 axial | 2.0
4: C1-S2-C3-C4 71°; C6-C7-N8-C9 77°; C7-N8-C9-C10 -175°; S2 on C3 axial; N8 on C7 equatorial | 2.2
5: C1-S2-C3-C4 67°; C6-C7-N8-C9 155°; C7-N8-C9-C10 -179°; S2 on C3 axial; N8 on C7 equatorial | 2.9

CS[C@H]1CCC[C@@H](NC(C)=O)C1:

1: C1-S2-C3-C4 170°; C6-C7-N8-C9 -160°; C7-N8-C9-C10 -176°; S2 on C3 equatorial; N8 on C7 equatorial | 0.0
2: C1-S2-C3-C4 169°; C6-C7-N8-C9 -81°; C7-N8-C9-C10 176°; S2 on C3 equatorial; N8 on C7 equatorial | 1.2
3: C1-S2-C3-C4 67°; C6-C7-N8-C9 -81°; C7-N8-C9-C10 180°; S2 on C3 equatorial; N8 on C7 equatorial | 1.4
4: C1-S2-C3-C4 68°; C6-C7-N8-C9 -155°; C7-N8-C9-C10 -177°; S2 on C3 equatorial; N8 on C7 equatorial | 1.8
5: C1-S2-C3-C4 -68°; C6-C7-N8-C9 -156°; C7-N8-C9-C10 -175°; S2 on C3 equatorial; N8 on C7 equatorial | 4.5